# Calculated reaction thermochemistry (gas phase, 298.15 K, ±0.7 kcal/mol)

reaction: type | reaction enthalpy (kcal/mol) | Gibbs energy of reaction (kcal/mol) | log10 K
- NC(=O)c1sc(CO)cc1Cl + Cl = NC(=O)c1ccc(CO)s1 + ClCl: reverse of the chlorination of the aromatic ring | 27.7 | 27.1 | -19.9
- NC(=O)c1ccc(C(O)Cl)s1 + Cl = NC(=O)c1ccc(CO)s1 + ClCl: reverse of the chlorination of a saturated carbon | 30.9 | 29.9 | -21.9
- NC(=O)c1sc(CO)cc1[N+](=O)[O-] + O = NC(=O)c1ccc(CO)s1 + O[N+](=O)[O-]: reverse of the nitration of the aromatic ring with nitric acid | 26.3 | 24.2 | -17.7
- NC(=O)c1cc(Cl)c(CO)s1 + Cl = NC(=O)c1ccc(CO)s1 + ClCl: reverse of the chlorination of the aromatic ring | 27.8 | 27.1 | -19.9
- N + O=C(O)c1ccc([N+](=O)[O-])s1 = NC(=O)c1ccc([N+](=O)[O-])s1 + O: reverse of the hydrolysis of the C(=O)-N bond | -0.9 | -1.2 | 0.9
- NC(=O)c1cc(Cl)c([N+](=O)[O-])s1 + Cl = NC(=O)c1ccc([N+](=O)[O-])s1 + ClCl: reverse of the chlorination of the aromatic ring | 23.2 | 22.7 | -16.6
- Cc1ccc([N+](=O)[O-])s1 + NC=O = NC(=O)c1ccc([N+](=O)[O-])s1 + C: reverse of the exchange of groups with methane | -6.2 | -3.4 | 2.5
- NC(=O)c1ccc(N)s1 + 2 O = NC(=O)c1ccc([N+](=O)[O-])s1 + 3 [H][H]: reverse of the reduction of the nitro group with hydrogen | 111.8 | 108.7 | -79.7
- Cc1cccs1 + NC=O = NC(=O)c1cccs1 + C: reverse of the exchange of groups with methane | -8.2 | -5.5 | 4.0
- NC(=O)c1sccc1[N+](=O)[O-] + O = NC(=O)c1cccs1 + O[N+](=O)[O-]: reverse of the nitration of the aromatic ring with nitric acid | 26.4 | 24.5 | -17.9
- N + O=C(O)c1cccs1 = NC(=O)c1cccs1 + O: reverse of the hydrolysis of the C(=O)-N bond | -0.3 | -0.7 | 0.5
- NC(=O)c1cc(Cl)cs1 + Cl = NC(=O)c1cccs1 + ClCl: reverse of the chlorination of the aromatic ring | 27.3 | 26.9 | -19.7
- NCc1ccc(-c2cc([N+](=O)[O-])cs2)s1 + O = NCc1ccc(-c2cccs2)s1 + O[N+](=O)[O-]: reverse of the nitration of the aromatic ring with nitric acid | 28.8 | 27.3 | -20.0
- NC(Cl)c1ccc(-c2cccs2)s1 + Cl = NCc1ccc(-c2cccs2)s1 + ClCl: reverse of the chlorination of a saturated carbon | 34.2 | 33.0 | -24.2
- NCc1ccc(-c2sccc2[N+](=O)[O-])s1 + O = NCc1ccc(-c2cccs2)s1 + O[N+](=O)[O-]: reverse of the nitration of the aromatic ring with nitric acid | 25.4 | 23.5 | -17.2
- NCc1cc(Cl)c(-c2cccs2)s1 + Cl = NCc1ccc(-c2cccs2)s1 + ClCl: reverse of the chlorination of the aromatic ring | 27.5 | 26.7 | -19.6
- NC(Cl)c1ccc(C2CC2)s1 + Cl = NCc1ccc(C2CC2)s1 + ClCl: reverse of the chlorination of a saturated carbon | 33.9 | 32.7 | -24.0
- CCCc1ccc(CN)s1 = NCc1ccc(C2CC2)s1 + [H][H]: reverse of the opening of the three-membered ring with hydrogen | 36.5 | 28.6 | -21.0
- CN + Cc1ccc(C2CC2)s1 = NCc1ccc(C2CC2)s1 + C: reverse of the exchange of groups with methane | -4.2 | -2.2 | 1.6
- NCc1ccc(C2CC2Cl)s1 + Cl = NCc1ccc(C2CC2)s1 + ClCl: reverse of the chlorination of a saturated carbon | 28.1 | 27.6 | -20.2
- Cc1ccc(CN)s1 + O=C=O = NCc1ccc(CC(=O)O)s1: reverse of the loss of carbon dioxide | 8.9 | 19.7 | -14.4
- COC(=O)Cc1ccc(CN)s1 + O = NCc1ccc(CC(=O)O)s1 + CO: reverse of the esterification with methanol | 4.8 | 3.4 | -2.5
- CC(=O)O + Cc1ccc(CN)s1 = NCc1ccc(CC(=O)O)s1 + C: reverse of the exchange of groups with methane | -0.2 | 2.6 | -1.9
- NCc1cc([N+](=O)[O-])c(CC(=O)O)s1 + O = NCc1ccc(CC(=O)O)s1 + O[N+](=O)[O-]: reverse of the nitration of the aromatic ring with nitric acid | 29.9 | 27.9 | -20.4
- Nc1ccc(C(N)Cl)s1 + Cl = NCc1ccc(N)s1 + ClCl: reverse of the chlorination of a saturated carbon | 34.4 | 33.3 | -24.4
- NCc1cc([N+](=O)[O-])c(N)s1 + O = NCc1ccc(N)s1 + O[N+](=O)[O-]: reverse of the nitration of the aromatic ring with nitric acid | 36.1 | 33.9 | -24.9
- NCc1sc(N)cc1[N+](=O)[O-] + O = NCc1ccc(N)s1 + O[N+](=O)[O-]: reverse of the nitration of the aromatic ring with nitric acid | 30.8 | 28.7 | -21.0
- NCc1cc(Cl)c(N)s1 + Cl = NCc1ccc(N)s1 + ClCl: reverse of the chlorination of the aromatic ring | 29.6 | 28.8 | -21.1
- NC(Cl)c1ccc(Oc2ccccc2)s1 + Cl = NCc1ccc(Oc2ccccc2)s1 + ClCl: reverse of the chlorination of a saturated carbon | 32.8 | 31.9 | -23.4
- NCc1ccc(Oc2cccc(Cl)c2)s1 + Cl = NCc1ccc(Oc2ccccc2)s1 + ClCl: reverse of the chlorination of the aromatic ring | 29.2 | 28.5 | -20.9
- NCc1cc([N+](=O)[O-])c(Oc2ccccc2)s1 + O = NCc1ccc(Oc2ccccc2)s1 + O[N+](=O)[O-]: reverse of the nitration of the aromatic ring with nitric acid | 26.3 | 24.7 | -18.1
- NCc1cc(Cl)c(Oc2ccccc2)s1 + Cl = NCc1ccc(Oc2ccccc2)s1 + ClCl: reverse of the chlorination of the aromatic ring | 27.2 | 26.7 | -19.6
- Nc1ccc(-c2cc([N+](=O)[O-])c(C3CC3)s2)cc1 + O = Nc1ccc(-c2ccc(C3CC3)s2)cc1 + O[N+](=O)[O-]: reverse of the nitration of the aromatic ring with nitric acid | 30.1 | 28.4 | -20.8
- CCCc1ccc(-c2ccc(N)cc2)s1 = Nc1ccc(-c2ccc(C3CC3)s2)cc1 + [H][H]: reverse of the opening of the three-membered ring with hydrogen | 36.4 | 28.5 | -20.9
- Nc1ccc(-c2ccc(C3(Cl)CC3)s2)cc1 + Cl = Nc1ccc(-c2ccc(C3CC3)s2)cc1 + ClCl: reverse of the chlorination of a saturated carbon | 28.7 | 27.8 | -20.4
- Nc1ccc(-c2ccc(C3CC3Cl)s2)cc1 + Cl = Nc1ccc(-c2ccc(C3CC3)s2)cc1 + ClCl: reverse of the chlorination of a saturated carbon | 28.1 | 27.3 | -20.0
- Nc1ccc(-c2sc(OC(F)(F)F)cc2Cl)cc1 + Cl = Nc1ccc(-c2ccc(OC(F)(F)F)s2)cc1 + ClCl: reverse of the chlorination of the aromatic ring | 26.8 | 26.2 | -19.2
- Nc1ccc(-c2ccc(OC(F)(F)F)s2)cc1[N+](=O)[O-] + O = Nc1ccc(-c2ccc(OC(F)(F)F)s2)cc1 + O[N+](=O)[O-]: reverse of the nitration of the aromatic ring with nitric acid | 30.5 | 28.6 | -21.0
- Nc1ccc(-c2ccc(OC(F)(F)F)s2)cc1Cl + Cl = Nc1ccc(-c2ccc(OC(F)(F)F)s2)cc1 + ClCl: reverse of the chlorination of the aromatic ring | 30.2 | 29.3 | -21.5
- Nc1ccc(-c2ccc(OC(F)(F)F)s2)c([N+](=O)[O-])c1 + O = Nc1ccc(-c2ccc(OC(F)(F)F)s2)cc1 + O[N+](=O)[O-]: reverse of the nitration of the aromatic ring with nitric acid | 25.1 | 23.4 | -17.2
- Nc1sc(Cc2ccccc2)cc1Cl + Cl = Nc1ccc(Cc2ccccc2)s1 + ClCl: reverse of the chlorination of the aromatic ring | 29.5 | 28.7 | -21.0
- Cc1ccc(N)s1 + Cc1ccccc1 = Nc1ccc(Cc2ccccc2)s1 + C: reverse of the exchange of groups with methane | -2.8 | 0.5 | -0.4
- Nc1cc(Cl)c(Cc2ccccc2)s1 + Cl = Nc1ccc(Cc2ccccc2)s1 + ClCl: reverse of the chlorination of the aromatic ring | 29.2 | 28.5 | -20.9
- Nc1ccc(C(Cl)c2ccccc2)s1 + Cl = Nc1ccc(Cc2ccccc2)s1 + ClCl: reverse of the chlorination of a saturated carbon | 28.5 | 27.9 | -20.4
- Nc1cc(Cl)c(F)s1 + Cl = Nc1ccc(F)s1 + ClCl: reverse of the chlorination of the aromatic ring | 26.0 | 25.6 | -18.8
- Nc1sc(F)cc1[N+](=O)[O-] + O = Nc1ccc(F)s1 + O[N+](=O)[O-]: reverse of the nitration of the aromatic ring with nitric acid | 33.8 | 31.9 | -23.4
- Nc1cc([N+](=O)[O-])c(F)s1 + O = Nc1ccc(F)s1 + O[N+](=O)[O-]: reverse of the nitration of the aromatic ring with nitric acid | 25.2 | 23.9 | -17.5
- Nc1sc(F)cc1Cl + Cl = Nc1ccc(F)s1 + ClCl: reverse of the chlorination of the aromatic ring | 28.6 | 28.1 | -20.6